## Bond dissociation enthalpies (computed, isolated molecules, 298.15 K, ±0.02 eV)

### CC(C)(C)C1CCCCO1

bond: radicals formed, bond dissociation enthalpy (eV)
- C-C: C[C](C)C (tert-butyl radical) + [CH]1CCCCO1, 3.656
- C-C: [CH3] (methyl radical) + C[C](C)C1CCCCO1, 3.810
- C-H: CC(C)(C)[C]1CCCCO1 + [H] (hydrogen atom), 4.124
- C-H: CC(C)(C)C1CCC[CH]O1 + [H] (hydrogen atom), 4.164
- C-H: CC(C)(C)C1C[CH]CCO1 + [H] (hydrogen atom), 4.292
- C-H: CC(C)(C)C1[CH]CCCO1 + [H] (hydrogen atom), 4.336
- C-H: CC(C)(C)C1CC[CH]CO1 + [H] (hydrogen atom), 4.352
- C-H: [CH2]C(C)(C)C1CCCCO1 + [H] (hydrogen atom), 4.420

### C#CCOC(=O)c1cccc(S)c1

- C-O: C#C[CH2] + [O]C(=O)c1cccc(S)c1, 3.250
- S-H: C#CCOC(=O)c1cccc([S])c1 + [H] (hydrogen atom), 3.520
- C-H: C#C[CH]OC(=O)c1cccc(S)c1 + [H] (hydrogen atom), 3.789
- C-S: C#CCOC(=O)c1c[c]ccc1 + [SH] (sulfanyl radical), 3.808
- C-O: C#CC[O] + O=[C]c1cccc(S)c1, 4.362
- C-C: C#CCO[C]=O + Sc1c[c]ccc1, 4.686
- C-H: C#CCOC(=O)c1c[c]cc(S)c1 + [H] (hydrogen atom), 4.903
- C-H: C#CCOC(=O)c1cc[c]c(S)c1 + [H] (hydrogen atom), 4.907
- C-H: C#CCOC(=O)c1[c]c(S)ccc1 + [H] (hydrogen atom), 4.945
- C-H: C#CCOC(=O)c1[c]ccc(S)c1 + [H] (hydrogen atom), 4.972
- C-C: [C]#C + [CH2]OC(=O)c1cccc(S)c1, 5.246
- C-H: [C]#CCOC(=O)c1cccc(S)c1 + [H] (hydrogen atom), 5.803

### CCC(C)C1CC1

- C-C: [CH2]C (ethyl radical) + C[CH]C1CC1, 3.705
- C-C: CC[CH]C1CC1 + [CH3] (methyl radical), 3.757
- C-C: [CH3] (methyl radical) + [CH2]C(C)C1CC1, 3.868
- C-H: CC[C](C)C1CC1 + [H] (hydrogen atom), 4.163
- C-C: C[CH]CC + [CH]1CC1, 4.203
- C-H: C[CH]C(C)C1CC1 + [H] (hydrogen atom), 4.284
- C-H: [CH2]CC(C)C1CC1 + [H] (hydrogen atom), 4.375
- C-H: [CH2]C(CC)C1CC1 + [H] (hydrogen atom), 4.407
- C-H: CCC(C)[C]1CC1 + [H] (hydrogen atom), 4.607
- C-H: CCC(C)C1[CH]C1 + [H] (hydrogen atom), 4.707

### C#CC1CCC1CC(C)=O

- C-C: C#CC1CCC1[CH2] + C[C]=O (acetyl radical), 3.605
- C-C: C#CC1CCC1C[C]=O + [CH3] (methyl radical), 3.676
- C-C: C#CC1[CH]CC1 + [CH2]C(C)=O, 3.777
- C-H: C#C[C]1CCC1CC(C)=O + [H] (hydrogen atom), 3.854
- C-H: C#CC1CCC1[CH]C(C)=O + [H] (hydrogen atom), 3.992
- C-H: C#CC1CCC1CC([CH2])=O + [H] (hydrogen atom), 4.186
- C-H: C#CC1CC[C]1CC(C)=O + [H] (hydrogen atom), 4.314
- C-H: C#CC1C[CH]C1CC(C)=O + [H] (hydrogen atom), 4.354
- C-H: C#CC1[CH]CC1CC(C)=O + [H] (hydrogen atom), 4.390
- C-C: [C]#C + CC(=O)CC1[CH]CC1, 5.514
- C-H: [C]#CC1CCC1CC(C)=O + [H] (hydrogen atom), 5.728